## Calculated proton affinities (gas phase, 298.15 K, machine-learned potential, ±0.02 eV)

### COCC(=O)OC[N+](=O)[O-]

| ion formed | atom | proton affinity (eV) |
| --- | --- | --- |
| COCC(=[OH+])OC[N+](=O)[O-] | O | 8.293 |
| C[OH+]CC(=O)OC[N+](=O)[O-] | O | 8.217 |
| COCC(=O)[OH+]C[N+](=O)[O-] | O | 7.565 |

### COCC(=O)OCc1ccc(C#N)cc1

| ion formed | atom | proton affinity (eV) |
| --- | --- | --- |
| COCC(=[OH+])OCc1ccc(C#N)cc1 | O | 8.764 |
| C[OH+]CC(=O)OCc1ccc(C#N)cc1 | O | 8.502 |
| COCC(=O)OCc1ccc(C#[NH+])cc1 | N | 8.487 |
| COCC(=O)[OH+]Cc1ccc(C#N)cc1 | O | 8.032 |

### COCC(=O)OCc1ccncc1

| ion formed | atom | proton affinity (eV) |
| --- | --- | --- |
| COCC(=O)OCc1cc[nH+]cc1 | N | 9.816 |
| COCC(=[OH+])OCc1ccncc1 | O | 8.826 |
| C[OH+]CC(=O)OCc1ccncc1 | O | 8.564 |
| COCC(=O)[OH+]Cc1ccncc1 | O | 8.094 |

### COCCC(=O)OCBr

| ion formed | atom | proton affinity (eV) |
| --- | --- | --- |
| COCCC(=[OH+])OCBr | O | 8.949 |
| C[OH+]CCC(=O)OCBr | O | 8.930 |

### COCCC(=O)OCc1ccc(C(F)(F)F)cc1

| ion formed | atom | proton affinity (eV) |
| --- | --- | --- |
| COCCC(=[OH+])OCc1ccc(C(F)(F)F)cc1 | O | 9.171 |

### COCCOC(=O)CN(C)C

| ion formed | atom | proton affinity (eV) |
| --- | --- | --- |
| COCCOC(=O)C[NH+](C)C | N | 10.101 |

### COCOC(=O)CC#N

| ion formed | atom | proton affinity (eV) |
| --- | --- | --- |
| COCOC(=[OH+])CC#N | O | 8.262 |
| COCOC(=O)CC#[NH+] | N | 8.134 |
| C[OH+]COC(=O)CC#N | O | 8.069 |

### COCOC(=O)CC(=O)OC

| ion formed | atom | proton affinity (eV) |
| --- | --- | --- |
| COCOC(=[OH+])CC(=O)OC | O | 9.156 |
| COCOC(=O)CC(=[OH+])OC | O | 9.133 |
| COC(=O)CC(=O)OC[OH+]C | O | 8.863 |